Isomers, computed (gas phase, 298.15 K)

C10H14O (±0.2 kcal/mol)

isomer: enthalpy above the lowest of these (kcal/mol)
C#CC/C(=C/CCO)C1CC1: 0.3
C#CC/C(=C\CCO)C1CC1: 0.0

C5H8F2Si (±0.18 kcal/mol)

FC(F)/C=C\C=C/[SiH3]: 3.9
FC(F)/C=C\C=C\[SiH3]: 2.1
FC(F)/C=C/C=C\[SiH3]: 1.6
FC(F)/C=C/C=C/[SiH3]: 0.0

C9H17NO (±0.2 kcal/mol)

CC(=O)N[C@@H]1CC[C@H](C)CC1: 4.2
CC(=O)N[C@@H]1CC[C@@H](C)CC1: 0.0

C11H14 (±0.2 kcal/mol)

C=CC[C@H]1C[C@H]1/C=C/C#CC: 1.7
C=CC[C@H]1C[C@H]1/C=C\C#CC: 1.3
C=CC[C@H]1C[C@@H]1/C=C/C#CC: 0.6
C=CC[C@H]1C[C@@H]1/C=C\C#CC: 0.0

C6H11F3O (±0.5 kcal/mol)

COC(C)(C)CC(F)(F)F: 12.0
CCC(C)(C)OC(F)(F)F: 0.0

C5H5F3O2 (±0.5 kcal/mol)

COC#CCOC(F)(F)F: 70.9
FC(F)(F)[C@H]1O[C@@H]1[C@@H]1CO1: 62.8
C=C(OC(F)(F)F)[C@H]1CO1: 50.5
COC(=C=O)CC(F)(F)F: 47.5
C#CC(O)(O)CC(F)(F)F: 45.4
O=C(C[C@H]1CO1)C(F)(F)F: 43.9
O=C(CC(F)(F)F)[C@H]1CO1: 37.4
CC(=O)[C@H]1O[C@@H]1C(F)(F)F: 35.6
O=C/C=C/[C@H](O)C(F)(F)F: 26.9
O=C1OC[C@H](C(F)F)[C@H]1F: 15.6
CC(=O)C(=O)CC(F)(F)F: 10.6
O=C1OCC[C@H]1C(F)(F)F: 0.0